Calculated electron affinities of radicals (gas phase, 298.15 K, ±1.8 kJ/mol)

radical: anion | electron affinity (kJ/mol)
- [NH]C1COC(C2CC2)C1: [NH-]C1COC(C2CC2)C1 | 104
- N[C](F)C(=O)OCO: N[C-](F)C(=O)OCO | 148
- C[CH]S(=O)(=O)NC: C[CH-]S(=O)(=O)NC | 180
- Cc1coc([NH])n1: Cc1coc([NH-])n1 | 182
- [S]C1C=C1Br: [S-]C1C=C1Br | 228
- C#C[CH]C(=O)S: C#C[CH-]C(=O)S | 236
- NC(=O)[C]1CCOC1=O: NC(=O)[C-]1CCOC1=O | 256
- CCS(=O)(=O)[N]C: CCS(=O)(=O)[N-]C | 271
- [NH]c1nccc(C=O)n1: [NH-]c1nccc(C=O)n1 | 273
- C#CCC(=O)[S]: C#CCC(=O)[S-] | 293
- [NH]C(=O)C1CCOC1=O: [NH-]C(=O)C1CCOC1=O | 318
- [C]#CCC(=O)S: [C-]#CCC(=O)S | 356